Enthalpies of homolysis, computed (gas phase, 298.15 K, ±2 kJ/mol)

NC(=O)CC=Cc1cccc(C(F)(F)F)c1:

| bond | radicals formed | enthalpy of homolysis (kJ/mol) |
| --- | --- | --- |
| C-C | N[C]=O + [CH2]C=Cc1cccc(C(F)(F)F)c1 | 286 |
| C-H | NC(=O)[CH]C=Cc1cccc(C(F)(F)F)c1 + hydrogen atom, [H] | 334 |
| C-C | [CH2]C(N)=O + [CH]=Cc1cccc(C(F)(F)F)c1 | 409 |
| C-N | amino radical, [NH2] + O=[C]CC=Cc1cccc(C(F)(F)F)c1 | 414 |
| C-H | NC(=O)CC=[C]c1cccc(C(F)(F)F)c1 + hydrogen atom, [H] | 441 |
| C-H | NC(=O)C[C]=Cc1cccc(C(F)(F)F)c1 + hydrogen atom, [H] | 453 |
| C-C | NC(=O)CC=Cc1c[c]ccc1 + F[C](F)F | 461 |
| C-H | NC(=O)CC=Cc1[c]ccc(C(F)(F)F)c1 + hydrogen atom, [H] | 470 |
| N-H | [NH]C(=O)CC=Cc1cccc(C(F)(F)F)c1 + hydrogen atom, [H] | 471 |
| C-H | NC(=O)CC=Cc1c[c]cc(C(F)(F)F)c1 + hydrogen atom, [H] | 475 |
| C-H | NC(=O)CC=Cc1[c]c(C(F)(F)F)ccc1 + hydrogen atom, [H] | 475 |
| C-H | NC(=O)CC=Cc1cc[c]c(C(F)(F)F)c1 + hydrogen atom, [H] | 480 |
| C-C | [CH]=CCC(N)=O + FC(F)(F)c1c[c]ccc1 | 492 |
| C-F | NC(=O)CC=Cc1cccc([C](F)F)c1 + fluorine atom, [F] | 498 |

NC(=O)CC=Cc1cccc(C(N)=O)c1:

| bond | radicals formed | enthalpy of homolysis (kJ/mol) |
| --- | --- | --- |
| C-C | N[C]=O + [CH2]C=Cc1cccc(C(N)=O)c1 | 297 |
| C-H | NC(=O)[CH]C=Cc1cccc(C(N)=O)c1 + hydrogen atom, [H] | 336 |
| C-C | [CH2]C(N)=O + [CH]=Cc1cccc(C(N)=O)c1 | 420 |
| C-N | NC(=O)CC=Cc1cccc([C]=O)c1 + amino radical, [NH2] | 422 |
| C-N | amino radical, [NH2] + NC(=O)c1cccc(C=CC[C]=O)c1 | 425 |
| C-C | NC(=O)CC=Cc1c[c]ccc1 + N[C]=O | 431 |
| C-H | NC(=O)CC=[C]c1cccc(C(N)=O)c1 + hydrogen atom, [H] | 440 |
| C-H | NC(=O)C[C]=Cc1cccc(C(N)=O)c1 + hydrogen atom, [H] | 450 |
| C-H | NC(=O)CC=Cc1[c]c(C(N)=O)ccc1 + hydrogen atom, [H] | 455 |
| C-H | NC(=O)CC=Cc1c[c]cc(C(N)=O)c1 + hydrogen atom, [H] | 472 |
| C-H | NC(=O)CC=Cc1cc[c]c(C(N)=O)c1 + hydrogen atom, [H] | 472 |
| C-H | NC(=O)CC=Cc1[c]ccc(C(N)=O)c1 + hydrogen atom, [H] | 473 |
| N-H | [NH]C(=O)c1cccc(C=CCC(N)=O)c1 + hydrogen atom, [H] | 473 |
| N-H | [NH]C(=O)CC=Cc1cccc(C(N)=O)c1 + hydrogen atom, [H] | 478 |
| C-C | [CH]=CCC(N)=O + NC(=O)c1c[c]ccc1 | 502 |

NC(=O)CC=Cc1cccc(CO)c1:

| bond | radicals formed | enthalpy of homolysis (kJ/mol) |
| --- | --- | --- |
| C-C | N[C]=O + [CH2]C=Cc1cccc(CO)c1 | 293 |
| C-H | NC(=O)[CH]C=Cc1cccc(CO)c1 + hydrogen atom, [H] | 332 |
| C-O | [CH2]c1cccc(C=CCC(N)=O)c1 + hydroxyl radical, [OH] | 346 |
| C-H | NC(=O)CC=Cc1cccc([CH]O)c1 + hydrogen atom, [H] | 352 |
| C-C | [CH2]C(N)=O + [CH]=Cc1cccc(CO)c1 | 420 |
| C-N | amino radical, [NH2] + O=[C]CC=Cc1cccc(CO)c1 | 420 |
| C-C | NC(=O)CC=Cc1c[c]ccc1 + [CH2]O | 420 |
| C-H | NC(=O)CC=[C]c1cccc(CO)c1 + hydrogen atom, [H] | 438 |
| O-H | NC(=O)CC=Cc1cccc(C[O])c1 + hydrogen atom, [H] | 446 |
| C-H | NC(=O)C[C]=Cc1cccc(CO)c1 + hydrogen atom, [H] | 449 |
| C-H | NC(=O)CC=Cc1[c]c(CO)ccc1 + hydrogen atom, [H] | 459 |
| C-H | NC(=O)CC=Cc1c[c]cc(CO)c1 + hydrogen atom, [H] | 471 |
| C-H | NC(=O)CC=Cc1[c]ccc(CO)c1 + hydrogen atom, [H] | 473 |
| C-H | NC(=O)CC=Cc1cc[c]c(CO)c1 + hydrogen atom, [H] | 474 |
| N-H | [NH]C(=O)CC=Cc1cccc(CO)c1 + hydrogen atom, [H] | 475 |
| C-C | [CH]=CCC(N)=O + OCc1c[c]ccc1 | 497 |

NC(=O)CC=Cc1cccc(N)c1:

| bond | radicals formed | enthalpy of homolysis (kJ/mol) |
| --- | --- | --- |
| C-C | N[C]=O + [CH2]C=Cc1cccc(N)c1 | 288 |
| C-H | NC(=O)[CH]C=Cc1cccc(N)c1 + hydrogen atom, [H] | 326 |
| N-H | [NH]c1cccc(C=CCC(N)=O)c1 + hydrogen atom, [H] | 382 |
| C-C | [CH2]C(N)=O + [CH]=Cc1cccc(N)c1 | 411 |
| C-N | amino radical, [NH2] + Nc1cccc(C=CC[C]=O)c1 | 415 |
| C-N | NC(=O)CC=Cc1c[c]ccc1 + amino radical, [NH2] | 437 |
| C-H | NC(=O)CC=[C]c1cccc(N)c1 + hydrogen atom, [H] | 439 |
| C-H | NC(=O)C[C]=Cc1cccc(N)c1 + hydrogen atom, [H] | 452 |
| C-H | NC(=O)CC=Cc1c[c]cc(N)c1 + hydrogen atom, [H] | 471 |
| C-H | NC(=O)CC=Cc1[c]c(N)ccc1 + hydrogen atom, [H] | 472 |
| C-H | NC(=O)CC=Cc1[c]ccc(N)c1 + hydrogen atom, [H] | 473 |
| N-H | [NH]C(=O)CC=Cc1cccc(N)c1 + hydrogen atom, [H] | 474 |
| C-H | NC(=O)CC=Cc1cc[c]c(N)c1 + hydrogen atom, [H] | 475 |
| C-C | [CH]=CCC(N)=O + Nc1c[c]ccc1 | 492 |

NC(=O)CC=Cc1cccc(O)c1:

| bond | radicals formed | enthalpy of homolysis (kJ/mol) |
| --- | --- | --- |
| C-C | N[C]=O + [CH2]C=Cc1cccc(O)c1 | 287 |
| C-H | NC(=O)[CH]C=Cc1cccc(O)c1 + hydrogen atom, [H] | 325 |
| O-H | NC(=O)CC=Cc1cccc([O])c1 + hydrogen atom, [H] | 368 |
| C-C | [CH2]C(N)=O + [CH]=Cc1cccc(O)c1 | 410 |
| C-N | amino radical, [NH2] + O=[C]CC=Cc1cccc(O)c1 | 415 |
| C-H | NC(=O)CC=[C]c1cccc(O)c1 + hydrogen atom, [H] | 439 |
| C-H | NC(=O)C[C]=Cc1cccc(O)c1 + hydrogen atom, [H] | 453 |
| C-H | NC(=O)CC=Cc1[c]c(O)ccc1 + hydrogen atom, [H] | 462 |
| C-O | NC(=O)CC=Cc1c[c]ccc1 + hydroxyl radical, [OH] | 467 |
| C-H | NC(=O)CC=Cc1c[c]cc(O)c1 + hydrogen atom, [H] | 472 |
| C-H | NC(=O)CC=Cc1[c]ccc(O)c1 + hydrogen atom, [H] | 473 |
| N-H | [NH]C(=O)CC=Cc1cccc(O)c1 + hydrogen atom, [H] | 474 |
| C-H | NC(=O)CC=Cc1cc[c]c(O)c1 + hydrogen atom, [H] | 475 |
| C-C | [CH]=CCC(N)=O + Oc1c[c]ccc1 | 491 |

NC(=O)CC=Cc1cccc(S)c1:

| bond | radicals formed | enthalpy of homolysis (kJ/mol) |
| --- | --- | --- |
| C-C | N[C]=O + [CH2]C=Cc1cccc(S)c1 | 287 |
| C-H | NC(=O)[CH]C=Cc1cccc(S)c1 + hydrogen atom, [H] | 326 |
| S-H | NC(=O)CC=Cc1cccc([S])c1 + hydrogen atom, [H] | 338 |
| C-S | NC(=O)CC=Cc1c[c]ccc1 + sulfanyl radical, [SH] | 367 |
| C-C | [CH2]C(N)=O + [CH]=Cc1cccc(S)c1 | 410 |
| C-N | amino radical, [NH2] + O=[C]CC=Cc1cccc(S)c1 | 415 |
| C-H | NC(=O)CC=[C]c1cccc(S)c1 + hydrogen atom, [H] | 440 |
| C-H | NC(=O)C[C]=Cc1cccc(S)c1 + hydrogen atom, [H] | 452 |
| C-H | NC(=O)CC=Cc1[c]c(S)ccc1 + hydrogen atom, [H] | 469 |
| C-H | NC(=O)CC=Cc1c[c]cc(S)c1 + hydrogen atom, [H] | 471 |
| C-H | NC(=O)CC=Cc1[c]ccc(S)c1 + hydrogen atom, [H] | 472 |
| N-H | [NH]C(=O)CC=Cc1cccc(S)c1 + hydrogen atom, [H] | 474 |
| C-H | NC(=O)CC=Cc1cc[c]c(S)c1 + hydrogen atom, [H] | 474 |
| C-C | [CH]=CCC(N)=O + Sc1c[c]ccc1 | 491 |

NC(=O)CC=Cc1cccc([N+](=O)[O-])c1:

| bond | radicals formed | enthalpy of homolysis (kJ/mol) |
| --- | --- | --- |
| C-C | N[C]=O + [CH2]C=Cc1cccc([N+](=O)[O-])c1 | 285 |
| C-N | NC(=O)CC=Cc1c[c]ccc1 + O=[N+][O-] | 305 |
| C-H | NC(=O)[CH]C=Cc1cccc([N+](=O)[O-])c1 + hydrogen atom, [H] | 326 |
| C-C | [CH2]C(N)=O + [CH]=Cc1cccc([N+](=O)[O-])c1 | 408 |
| C-N | amino radical, [NH2] + O=[C]CC=Cc1cccc([N+](=O)[O-])c1 | 414 |
| C-H | NC(=O)CC=[C]c1cccc([N+](=O)[O-])c1 + hydrogen atom, [H] | 440 |
| C-H | NC(=O)C[C]=Cc1cccc([N+](=O)[O-])c1 + hydrogen atom, [H] | 452 |
| N-H | [NH]C(=O)CC=Cc1cccc([N+](=O)[O-])c1 + hydrogen atom, [H] | 469 |
| C-H | NC(=O)CC=Cc1[c]c([N+](=O)[O-])ccc1 + hydrogen atom, [H] | 470 |
| C-H | NC(=O)CC=Cc1[c]ccc([N+](=O)[O-])c1 + hydrogen atom, [H] | 473 |
| C-H | NC(=O)CC=Cc1c[c]cc([N+](=O)[O-])c1 + hydrogen atom, [H] | 475 |
| C-H | NC(=O)CC=Cc1cc[c]c([N+](=O)[O-])c1 + hydrogen atom, [H] | 485 |
| C-C | [CH]=CCC(N)=O + O=[N+]([O-])c1c[c]ccc1 | 492 |

NC(=O)c1cccc(C=CCC=O)c1:

| bond | radicals formed | enthalpy of homolysis (kJ/mol) |
| --- | --- | --- |
| C-C | [CH2]C=Cc1cccc(C(N)=O)c1 + formyl radical, [CH]=O | 274 |
| C-H | NC(=O)c1cccc(C=C[CH]C=O)c1 + hydrogen atom, [H] | 324 |
| C-H | NC(=O)c1cccc(C=CC[C]=O)c1 + hydrogen atom, [H] | 379 |
| C-C | [CH]=Cc1cccc(C(N)=O)c1 + [CH2]C=O | 398 |
| C-N | amino radical, [NH2] + O=[C]c1cccc(C=CCC=O)c1 | 417 |
| C-C | N[C]=O + O=CCC=Cc1c[c]ccc1 | 427 |
| C-H | NC(=O)c1cccc([C]=CCC=O)c1 + hydrogen atom, [H] | 442 |
| C-H | NC(=O)c1cccc(C=[C]CC=O)c1 + hydrogen atom, [H] | 456 |
| C-H | NC(=O)c1[c]c(C=CCC=O)ccc1 + hydrogen atom, [H] | 457 |
| N-H | [NH]C(=O)c1cccc(C=CCC=O)c1 + hydrogen atom, [H] | 468 |
| C-H | NC(=O)c1[c]ccc(C=CCC=O)c1 + hydrogen atom, [H] | 471 |
| C-H | NC(=O)c1c[c]cc(C=CCC=O)c1 + hydrogen atom, [H] | 472 |
| C-H | NC(=O)c1cc[c]c(C=CCC=O)c1 + hydrogen atom, [H] | 473 |
| C-C | NC(=O)c1c[c]ccc1 + [CH]=CCC=O | 496 |